Conformers (computed, isolated molecules, atoms numbered as in the SMILES, hydrogens last, ±0.4 kJ/mol)

**O[C@]12CS[C@@H]3CCC[C@H]3[C@H]1CCO2**

conformer	shape	relative energy (kJ/mol)
1	H14-O1-C2-C3 -65°	0.0
2	H14-O1-C2-C3 -65°	0.1
3	H14-O1-C2-C3 -169°; O1 on C2 axial; O13 on C2 equatorial; C6 on C5 equatorial; C8 on C9 equatorial; C11 on C10 axial	2.5
4	H14-O1-C2-C3 -154°	10.5

**Br[C@H]1NCC[C@H]2CCCS[C@H]21**

conformer	shape	relative energy (kJ/mol)
1	Br1 on C2 equatorial; C7 on C6 equatorial; S10 on C11 axial; C5 on C6 axial; C2 on C11 equatorial	0.0
2	Br1 on C2 equatorial; C7 on C6 equatorial; S10 on C11 axial; C5 on C6 axial; C2 on C11 equatorial	3.4
3	differs in other angles	5.4
4	differs in other angles	21.7
5	differs in other angles	28.5

**CC(=O)N/C=C/CCl**

conformer	shape	relative energy (kJ/mol)
1	C1-C2-N4-C5 -178°; C2-N4-C5-C6 178°; C5-C6-C7-Cl8 -114°	0.0
2	C1-C2-N4-C5 -1°; C2-N4-C5-C6 -177°; C5-C6-C7-Cl8 112°	6.5
3	C1-C2-N4-C5 178°; C2-N4-C5-C6 -180°; C5-C6-C7-Cl8 1°	7.6
4	C1-C2-N4-C5 -178°; C2-N4-C5-C6 -3°; C5-C6-C7-Cl8 111°	8.2
5	C1-C2-N4-C5 0°; C2-N4-C5-C6 -180°; C5-C6-C7-Cl8 0°	9.8

**CC(=O)N/C=C\CCl**

conformer	shape	relative energy (kJ/mol)
1	C1-C2-N4-C5 -176°; C2-N4-C5-C6 -174°; C5-C6-C7-Cl8 -69°	0.0
2	C1-C2-N4-C5 3°; C2-N4-C5-C6 -172°; C5-C6-C7-Cl8 -72°	8.5
3	C1-C2-N4-C5 -170°; C2-N4-C5-C6 -51°; C5-C6-C7-Cl8 -137°	15.9
4	C1-C2-N4-C5 -1°; C2-N4-C5-C6 -179°; C5-C6-C7-Cl8 0°	19.5
5	C1-C2-N4-C5 169°; C2-N4-C5-C6 48°; C5-C6-C7-Cl8 -128°	25.4

**O[C@H](S)CF**

conformer	shape	relative energy (kJ/mol)
1	H6-O1-C2-S3 62°; O1-C2-S3-H8 -85°; O1-C2-C4-F5 65°	0.0
2	H6-O1-C2-S3 60°; O1-C2-S3-H8 64°; O1-C2-C4-F5 61°	0.3
3	H6-O1-C2-S3 171°; O1-C2-S3-H8 -61°; O1-C2-C4-F5 -56°	1.0
4	H6-O1-C2-S3 52°; O1-C2-S3-H8 58°; O1-C2-C4-F5 -62°	5.9
5	H6-O1-C2-S3 164°; O1-C2-S3-H8 152°; O1-C2-C4-F5 -59°	8.3

**CC(=O)Nc1ccncc1C**

conformer	shape	relative energy (kJ/mol)
1	C1-C2-N4-C5 179°; C2-N4-C5-C6 1°	0.0
2	C1-C2-N4-C5 173°; C2-N4-C5-C6 -123°	9.6
3	C1-C2-N4-C5 -1°; C2-N4-C5-C6 -36°	11.5
4	C1-C2-N4-C5 5°; C2-N4-C5-C6 116°	18.5